Acidities of CONCC(=O)O (computed, isolated molecules, 298.15 K, machine-learned potential, ±1.8 kJ/mol)

| ion formed | atom | deprotonation enthalpy (kJ/mol) |
| --- | --- | --- |
| CONCC(=O)[O-] | O | 1416.9 |